# Conformers of C=C[C@@]1([C@@H](O)[C@@H]2CC[C@@H](Cl)OC2)CNCS1 (computed, isolated molecules, atoms numbered as in the SMILES, hydrogens last, from a machine-learned potential, ±0.1 kcal/mol)

conformer,shape,energy above the lowest (kcal/mol)
1,C1-C2-C3-C4 133°; C2-C3-C4-O5 -177°; C3-C4-O5-H21 42°; C3-C4-C6-C7 -65°,0.00
2,C1-C2-C3-C4 140°; C2-C3-C4-O5 167°; C3-C4-O5-H21 67°; C3-C4-C6-C7 178°; C4 on C6 equatorial; Cl10 on C9 equatorial,0.99
3,C1-C2-C3-C4 -121°; C2-C3-C4-O5 -75°; C3-C4-O5-H21 -53°; C3-C4-C6-C7 179°; C4 on C6 equatorial; Cl10 on C9 equatorial,2.56
4,C1-C2-C3-C4 -98°; C2-C3-C4-O5 -178°; C3-C4-O5-H21 156°; C3-C4-C6-C7 -67°; hydrogen bond O5-H···O11 2.10 Å,3.07
5,C1-C2-C3-C4 -104°; C2-C3-C4-O5 -173°; C3-C4-O5-H21 49°; C3-C4-C6-C7 -163°,3.69